# Geometry and vibrations, computed (isolated molecules, Å, at the energy minimum)

## O=C(O)Cc1cc([N+](=O)[O-])no1, C5H4N2O5

Vibrational wavenumbers, cm⁻¹: 34, 38, 48, 77, 184, 185, 322, 330, 343, 462, 511, 546, 609, 616, 654, 672, 774, 794, 829, 839, 890, 928, 984, 1014, 1044, 1126, 1165, 1189, 1288, 1325, 1373, 1413, 1453, 1464, 1528, 1615, 1658, 1832, 3080, 3130, 3303, 3768
Zero-point energy: 271.8 kJ/mol
Entropy at 298.15 K (vibrations below 60 cm^-1 counted as 60): 430.7 J/(mol K)
Rotational constants (GHz): 2.932, 0.434, 0.418

16
C5H4N2O5
O -1.7438 -1.2387 -1.3896
C -2.2827 -0.5876 -0.5402
O -3.6118 -0.5688 -0.3384
C -1.5844 0.3098 0.4587
C -0.1311 0.4096 0.1922
C 0.9619 -0.2021 0.7075
C 2.0033 0.3609 -0.0594
N 3.4183 0.0582 0.0685
O 4.1972 0.6244 -0.6725
O 3.7012 -0.7605 0.9339
N 1.6041 1.2291 -0.9471
O 0.2376 1.2626 -0.7877
H -3.9992 -1.1630 -0.9939
H -1.7559 -0.0928 1.4557
H -2.0494 1.2945 0.4255
H 1.0345 -0.9356 1.4869

## O=C1O[C@@H](C(F)(F)F)C[C@@H]1CO, C6H7F3O3

Vibrational wavenumbers, cm⁻¹: 59, 72, 85, 102, 173, 228, 262, 269, 351, 388, 413, 504, 522, 535, 585, 640, 652, 737, 793, 803, 832, 908, 982, 1013, 1016, 1074, 1116, 1127, 1170, 1178, 1208, 1234, 1246, 1293, 1318, 1335, 1346, 1379, 1410, 1420, 1439, 1502, 1507, 1852, 3054, 3070, 3087, 3115, 3119, 3148, 3825
Zero-point energy: 361.9 kJ/mol
Entropy at 298.15 K (vibrations below 60 cm^-1 counted as 60): 432.9 J/(mol K)
Rotational constants (GHz): 1.919, 0.604, 0.538

19
C6H7F3O3
O 2.4572 0.6956 -0.3707
C 1.3818 0.3106 -0.0209
O 1.2329 -0.5925 0.9882
C -0.1382 -0.9431 1.1510
C -0.6551 -0.2932 2.4219
F -0.6263 1.0418 2.3411
F 0.0576 -0.6508 3.4839
F -1.9236 -0.6597 2.6336
C -0.8649 -0.4576 -0.1046
C 0.0305 0.6681 -0.6057
C 0.1330 0.8023 -2.1169
O 0.6458 -0.3749 -2.7114
H -0.1945 -2.0191 1.2970
H -1.8839 -0.1464 0.1070
H -0.8831 -1.2598 -0.8399
H -0.2611 1.6279 -0.1743
H 0.7527 1.6664 -2.3599
H -0.8580 0.9590 -2.5387
H 1.5973 -0.3745 -2.5807

## O=C1O[C@@H](C(F)(F)F)C[C@H]1CO, C6H7F3O3

Vibrational wavenumbers, cm⁻¹: 47, 62, 98, 140, 194, 210, 262, 300, 319, 372, 443, 509, 528, 534, 587, 633, 670, 709, 735, 799, 866, 935, 994, 1029, 1089, 1104, 1120, 1137, 1179, 1194, 1216, 1229, 1236, 1281, 1325, 1336, 1362, 1372, 1397, 1446, 1454, 1505, 1519, 1845, 3004, 3051, 3069, 3081, 3101, 3150, 3772
Zero-point energy: 362.2 kJ/mol
Entropy at 298.15 K (vibrations below 60 cm^-1 counted as 60): 430.4 J/(mol K)
Rotational constants (GHz): 2.110, 0.529, 0.473

19
C6H7F3O3
O 0.7718 1.2729 -2.0982
C 0.1802 0.6606 -1.2574
O -0.3929 -0.5455 -1.5146
C -0.9877 -1.0673 -0.3281
C -0.7132 -2.5560 -0.2848
F -1.2536 -3.0667 0.8282
F 0.5910 -2.8234 -0.2671
F -1.2478 -3.1847 -1.3266
C -0.3732 -0.2959 0.8381
C -0.0480 1.0425 0.1901
C 1.1523 1.7870 0.7580
O 1.3451 3.0270 0.1237
H -2.0694 -0.9400 -0.3856
H 0.5445 -0.7880 1.1628
H -1.0511 -0.2258 1.6826
H -0.9135 1.7104 0.2081
H 0.9860 1.9942 1.8138
H 2.0403 1.1502 0.6758
H 1.4392 2.8483 -0.8188

## C#C[C@@H]1CC[C@@H](NN)[C@]2(C)[C@H](OCC)CC[C@@]12CN, C15H27N3O

Vibrational wavenumbers, cm⁻¹: 47, 62, 83, 86, 89, 119, 137, 148, 154, 174, 180, 235, 243, 251, 266, 273, 289, 300, 302, 331, 343, 349, 361, 376, 395, 410, 434, 472, 507, 517, 549, 575, 605, 636, 643, 655, 678, 729, 819, 826, 834, 850, 856, 872, 882, 903, 935, 946, 959, 970, 992, 1000, 1004, 1022, 1034, 1048, 1076, 1081, 1095, 1117, 1121, 1147, 1155, 1163, 1170, 1174, 1190, 1196, 1222, 1225, 1233, 1244, 1268, 1293, 1300, 1306, 1314, 1319, 1331, 1334, 1344, 1350, 1373, 1378, 1384, 1393, 1410, 1414, 1423, 1443, 1450, 1481, 1493, 1494, 1499, 1507, 1508, 1517, 1521, 1532, 1535, 1537, 1660, 1666, 2161, 2982, 2993, 2997, 3029, 3029, 3047, 3050, 3053, 3054, 3058, 3061, 3070, 3092, 3106, 3112, 3125, 3125, 3127, 3131, 3143, 3149, 3444, 3460, 3470, 3500, 3579, 3585
Zero-point energy: 1087.9 kJ/mol
Entropy at 298.15 K (vibrations below 60 cm^-1 counted as 60): 595.4 J/(mol K)
Rotational constants (GHz): 0.511, 0.329, 0.254

46
C15H27N3O
C -1.9682 -2.9753 3.1670
C -1.2661 -2.6143 2.2539
C -0.3825 -2.2005 1.1611
C 1.0772 -2.1199 1.6682
C 2.0748 -1.5525 0.6525
C 1.5852 -0.2746 -0.0295
N 2.5315 0.1562 -1.0578
N 3.7376 0.6113 -0.4295
C 0.2097 -0.5430 -0.6411
C 0.3105 -1.6664 -1.6943
C -0.4799 0.6143 -1.3977
O -0.0214 1.8827 -0.9417
C -0.4537 2.9398 -1.7777
C 0.0518 4.2382 -1.1974
C -1.9957 0.3801 -1.1547
C -2.1193 -0.8795 -0.2775
C -0.8034 -0.8732 0.4996
C -0.8445 0.2680 1.5548
N -2.1525 0.3896 2.2063
H -2.5922 -3.2988 3.9627
H -0.4484 -2.9855 0.4057
H 1.0926 -1.5134 2.5742
H 1.3923 -3.1187 1.9727
H 2.2933 -2.2886 -0.1220
H 3.0182 -1.3433 1.1541
H 1.4830 0.5146 0.7251
H 2.0952 0.9357 -1.5396
H 4.4777 0.5517 -1.1139
H 3.6499 1.5837 -0.1501
H 0.5182 -2.6461 -1.2753
H 1.1232 -1.4249 -2.3776
H -0.6073 -1.7431 -2.2751
H -0.2388 0.5498 -2.4652
H -1.5463 2.9472 -1.8426
H -0.0641 2.7846 -2.7916
H 1.1379 4.2257 -1.1234
H -0.2427 5.0751 -1.8289
H -0.3590 4.3932 -0.2016
H -2.3891 1.2352 -0.6031
H -2.5573 0.2989 -2.0844
H -2.9885 -0.8315 0.3708
H -2.1915 -1.7827 -0.8832
H -0.6438 1.2159 1.0625
H -0.0381 0.1156 2.2760
H -2.1381 1.1904 2.8241
H -2.3279 -0.4218 2.7850

## CO[C@@H]1CC[C@@H](c2ccc(F)cc2)C1, C12H15FO

Vibrational wavenumbers, cm⁻¹: 25, 40, 58, 88, 140, 182, 215, 230, 289, 306, 391, 404, 414, 424, 466, 529, 544, 625, 656, 683, 735, 780, 829, 830, 844, 846, 874, 922, 935, 947, 958, 975, 991, 1034, 1039, 1072, 1091, 1111, 1143, 1175, 1177, 1186, 1197, 1207, 1234, 1253, 1263, 1297, 1309, 1318, 1321, 1329, 1344, 1352, 1379, 1390, 1450, 1475, 1483, 1491, 1503, 1511, 1517, 1552, 1643, 1658, 2998, 3011, 3044, 3055, 3058, 3068, 3076, 3106, 3118, 3122, 3136, 3168, 3180, 3213, 3214
Zero-point energy: 647.4 kJ/mol
Entropy at 298.15 K (vibrations below 60 cm^-1 counted as 60): 469.8 J/(mol K)
Rotational constants (GHz): 2.448, 0.284, 0.272

29
C12H15FO
C 1.3895 -1.2620 3.7851
O 0.9888 -1.3792 2.4400
C 1.4620 -0.3176 1.6248
C 0.6468 0.9580 1.8250
C -0.6924 0.6397 1.1463
C -0.3766 -0.4183 0.0499
C -0.7695 -0.0118 -1.3458
C -0.3667 1.2171 -1.8758
C -0.7012 1.5915 -3.1705
C -1.4481 0.7152 -3.9384
F -1.7747 1.0697 -5.1944
C -1.8680 -0.5078 -3.4562
C -1.5216 -0.8609 -2.1541
C 1.1393 -0.6812 0.1881
H 2.4807 -1.2453 3.8687
H 0.9900 -0.3607 4.2570
H 1.0052 -2.1315 4.3108
H 2.5340 -0.1749 1.7997
H 1.1577 1.7753 1.3109
H 0.5427 1.2459 2.8696
H -1.1614 1.5279 0.7267
H -1.3870 0.2160 1.8690
H -0.9054 -1.3393 0.2917
H 0.2172 1.8975 -1.2683
H -0.3939 2.5397 -3.5863
H -2.4501 -1.1634 -4.0867
H -1.8440 -1.8165 -1.7621
H 1.6935 -0.0155 -0.4763
H 1.4132 -1.7075 -0.0485

## CO[C@@H]1CC[C@H](c2ccc(F)cc2)C1, C12H15FO

Vibrational wavenumbers, cm⁻¹: 35, 49, 80, 108, 151, 193, 220, 233, 285, 331, 376, 410, 414, 426, 455, 532, 545, 591, 645, 716, 738, 762, 822, 832, 850, 851, 871, 929, 938, 954, 964, 989, 991, 1032, 1036, 1063, 1104, 1111, 1143, 1161, 1178, 1184, 1189, 1229, 1238, 1254, 1263, 1286, 1302, 1314, 1324, 1342, 1345, 1353, 1379, 1393, 1453, 1477, 1482, 1489, 1503, 1505, 1517, 1552, 1643, 1659, 2998, 3016, 3046, 3050, 3055, 3064, 3066, 3112, 3114, 3122, 3136, 3175, 3179, 3213, 3214
Zero-point energy: 648.1 kJ/mol
Entropy at 298.15 K (vibrations below 60 cm^-1 counted as 60): 464.6 J/(mol K)
Rotational constants (GHz): 1.433, 0.377, 0.326

29
C12H15FO
C -2.8629 0.6814 -1.3485
O -2.0150 1.2729 -0.3917
C -2.0510 0.6102 0.8668
C -1.3116 1.4992 1.8515
C 0.1512 1.2648 1.4846
C 0.2391 -0.2506 1.1872
C 1.2354 -0.5824 0.1077
C 1.0422 -0.1244 -1.1991
C 1.9565 -0.4111 -2.2035
C 3.0745 -1.1631 -1.8859
F 3.9660 -1.4411 -2.8547
C 3.3031 -1.6356 -0.6098
C 2.3720 -1.3378 0.3828
C -1.2198 -0.6760 0.8569
H -2.5576 -0.3398 -1.5941
H -3.8980 0.6602 -0.9947
H -2.8051 1.2896 -2.2467
H -3.0952 0.4335 1.1446
H -1.6235 2.5384 1.7701
H -1.5146 1.1513 2.8666
H 0.8480 1.5671 2.2646
H 0.3919 1.8289 0.5842
H 0.5520 -0.7668 2.0961
H 0.1655 0.4694 -1.4272
H 1.8160 -0.0619 -3.2156
H 4.1865 -2.2212 -0.4032
H 2.5377 -1.7024 1.3880
H -1.2872 -1.1953 -0.0975
H -1.5959 -1.3574 1.6206